Calculated positions (Å) and forces (eV/Å, ±0.009), one bond to hydrogen stretched or pressed. Atoms in the order of the SMILES, hydrogens last

molecule                      bond    relaxed length (Å)  length (Å)  force on H, away from its neighbour (eV/Å)  energy above the relaxed shape (eV)
CP(C)[C@@H]1C(=O)OC[C@H]1CCO  C3–H16  1.09                1.00        3.75                                        0.15

CP(C)[C@@H]1C(=O)OC[C@H]1CCO

Positions:
C1 1.31 2.23 -0.36
P2 0.14 1.06 -1.15
C3 -1.22 2.19 -1.62
C4 -0.57 0.19 0.33
C5 -0.77 1.08 1.54
O6 -1.29 2.16 1.59
O7 -0.23 0.50 2.64
C8 0.15 -0.85 2.35
C9 0.33 -0.94 0.83
C10 0.01 -2.32 0.28
C11 0.09 -2.42 -1.24
O12 1.36 -2.03 -1.74
H13 0.81 2.89 0.34
H14 1.77 2.82 -1.15
H15 2.10 1.68 0.15
H16 -1.52 2.74 -0.84
H17 -0.86 2.84 -2.42
H18 -2.06 1.61 -2.00
H19 -1.56 -0.18 0.03
H20 -0.65 -1.51 2.69
H21 1.05 -1.07 2.91
H22 1.37 -0.70 0.59
H23 0.71 -3.04 0.72
H24 -0.99 -2.61 0.59
H25 -0.70 -1.82 -1.69
H26 -0.07 -3.45 -1.54
H27 1.31 -1.08 -1.91

Forces:
C1 0.01 -0.02 0.00
P2 0.05 -0.05 -0.04
C3 1.01 -1.98 -2.81
C4 -0.01 0.01 0.01
C5 -0.01 0.01 0.01
O6 0.00 -0.01 -0.02
O7 0.01 0.00 -0.01
C8 -0.02 -0.02 0.01
C9 0.01 0.00 -0.01
C10 0.01 0.03 -0.01
C11 -0.01 0.01 -0.02
O12 0.00 0.03 0.00
H13 0.00 0.01 0.01
H14 0.00 0.00 0.00
H15 -0.02 0.01 -0.01
H16 -1.11 2.06 2.93
H17 0.01 -0.03 -0.04
H18 0.05 -0.01 -0.04
H19 0.00 0.00 0.00
H20 0.01 0.01 0.00
H21 0.01 0.00 0.00
H22 0.00 -0.01 0.00
H23 0.01 -0.01 0.01
H24 -0.02 -0.01 0.01
H25 0.00 -0.01 0.01
H26 0.00 -0.01 0.00
H27 0.00 -0.03 0.01